Computed enthalpies of homolysis of FCOc1cccc(-c2ccccc2)c1 (isolated molecules, 298.15 K, ±0.6 kcal/mol)

bond: radicals formed; enthalpy of homolysis (kcal/mol)
C-O: [CH2]F + [O]c1cccc(-c2ccccc2)c1; 73.9
C-O: [O]CF + [c]1cccc(-c2ccccc2)c1; 98.6
C-H: F[CH]Oc1cccc(-c2ccccc2)c1 + hydrogen atom, [H]; 100.0
C-H: FCOc1cccc(-c2[c]cccc2)c1 + hydrogen atom, [H]; 112.6
C-H: FCOc1cccc(-c2c[c]ccc2)c1 + hydrogen atom, [H]; 112.7
C-H: FCOc1c[c]cc(-c2ccccc2)c1 + hydrogen atom, [H]; 112.8
C-H: FCOc1cccc(-c2cc[c]cc2)c1 + hydrogen atom, [H]; 113.0
C-H: FCOc1[c]c(-c2ccccc2)ccc1 + hydrogen atom, [H]; 113.2
C-H: FCOc1cc[c]c(-c2ccccc2)c1 + hydrogen atom, [H]; 113.5
C-H: FCOc1[c]ccc(-c2ccccc2)c1 + hydrogen atom, [H]; 113.8
C-F: fluorine atom, [F] + [CH2]Oc1cccc(-c2ccccc2)c1; 115.5
C-C: FCOc1c[c]ccc1 + phenyl radical, [c]1ccccc1; 118.1